## Computed acidities of CC(=O)Nc1ccccc1C(N)=O (gas phase, 298.15 K, ±2 kJ/mol)

ion formed: atom, deprotonation enthalpy (kJ/mol)
CC(=O)[N-]c1ccccc1C(N)=O: N, 1415
CC(=O)Nc1ccccc1C([NH-])=O: N, 1424
[CH2-]C(=O)Nc1ccccc1C(N)=O: C, 1534